Bond dissociation enthalpy by substituent (calculated, gas phase, 298.15 K, ±0.5 kcal/mol)

| substituent | molecule | product | bond dissociation enthalpy (kcal/mol) |
| --- | --- | --- | --- |
| aminomethyl | C=CCC(=O)NCCN | C=CCC(=O)[N]CCN + [H] | 108.5 |
| cyclopropyl | C=CCC(=O)NCC1CC1 | C=CCC(=O)[N]CC1CC1 + [H] | 107.4 |
| acetoxy | C=CCC(=O)NCOC(C)=O | C=CCC(=O)[N]COC(C)=O + [H] | 111.2 |
| benzyl | C=CCC(=O)NCCc1ccccc1 | C=CCC(=O)[N]CCc1ccccc1 + [H] | 109.7 |
| vinyl | C=CCNC(=O)CC=C | C=CC[N]C(=O)CC=C + [H] | 109.2 |
| dimethylamino | C=CCC(=O)NCN(C)C | C=CCC(=O)[N]CN(C)C + [H] | 107.8 |
| formyl | C=CCC(=O)NCC=O | C=CCC(=O)[N]CC=O + [H] | 109.8 |
| carboxy | C=CCC(=O)NCC(=O)O | C=CCC(=O)[N]CC(=O)O + [H] | 110.9 |
| isopropyl | C=CCC(=O)NCC(C)C | C=CCC(=O)[N]CC(C)C + [H] | 107.8 |
| methoxy | C=CCC(=O)NCOC | C=CCC(=O)[N]COC + [H] | 109.7 |
| cyano | C=CCC(=O)NCC#N | C=CCC(=O)[N]CC#N + [H] | 109.9 |
| acetamido | C=CCC(=O)NCNC(C)=O | C=CCC(=O)[N]CNC(C)=O + [H] | 109.6 |
| methylthio | C=CCC(=O)NCSC | C=CCC(=O)[N]CSC + [H] | 108.4 |
| 4-chlorophenyl | C=CCC(=O)NCc1ccc(Cl)cc1 | C=CCC(=O)[N]Cc1ccc(Cl)cc1 + [H] | 109.5 |
| acetyl | C=CCC(=O)NCC(C)=O | C=CCC(=O)[N]CC(C)=O + [H] | 110.4 |
| ethynyl | C#CCNC(=O)CC=C | C#CC[N]C(=O)CC=C + [H] | 109.2 |
| hydroxymethyl | C=CCC(=O)NCCO | C=CCC(=O)[N]CCO + [H] | 107.4 |
| tert-butyl | C=CCC(=O)NCC(C)(C)C | C=CCC(=O)[N]CC(C)(C)C + [H] | 108.0 |
| methyl | C=CCC(=O)NCC | C=CCC(=O)[N]CC + [H] | 108.2 |
| trifluoromethyl | C=CCC(=O)NCC(F)(F)F | C=CCC(=O)[N]CC(F)(F)F + [H] | 110.1 |
| hydroxy | C=CCC(=O)NCO | C=CCC(=O)[N]CO + [H] | 109.4 |
| methylsulfonyl | C=CCC(=O)NCS(C)(=O)=O | C=CCC(=O)[N]CS(C)(=O)=O + [H] | 111.2 |
| dimethylphosphino | C=CCC(=O)NCP(C)C | C=CCC(=O)[N]CP(C)C + [H] | 103.7 |
| methoxycarbonyl | C=CCC(=O)NCC(=O)OC | C=CCC(=O)[N]CC(=O)OC + [H] | 109.5 |
| fluoro | C=CCC(=O)NCF | C=CCC(=O)[N]CF + [H] | 110.6 |
| nitro | C=CCC(=O)NC[N+](=O)[O-] | C=CCC(=O)[N]C[N+](=O)[O-] + [H] | 111.7 |
| carbamoyl | C=CCC(=O)NCC(N)=O | C=CCC(=O)[N]CC(N)=O + [H] | 110.3 |
| amino | C=CCC(=O)NCN | C=CCC(=O)[N]CN + [H] | 109.3 |
| mercapto | C=CCC(=O)NCS | C=CCC(=O)[N]CS + [H] | 109.0 |
| H | C=CCC(=O)NC | C=CCC(=O)[N]C + [H] | 107.7 |
| bromo | C=CCC(=O)NCBr | C=CCC(=O)[N]CBr + [H] | 108.3 |
| phenoxy | C=CCC(=O)NCOc1ccccc1 | C=CCC(=O)[N]COc1ccccc1 + [H] | 110.3 |
| phenyl | C=CCC(=O)NCc1ccccc1 | C=CCC(=O)[N]Cc1ccccc1 + [H] | 108.8 |
| ethyl | C=CCC(=O)NCCC | C=CCC(=O)[N]CCC + [H] | 108.5 |
| chloro | C=CCC(=O)NCCl | C=CCC(=O)[N]CCl + [H] | 111.1 |